Geometry, calculated (gas phase, Å, at the energy minimum)

**CC(=O)Oc1cccc(S(=O)(=O)NCC=O)c1, C10H11NO5S**

Rotational constants (GHz): 0.680, 0.324, 0.295

28
CC(=O)Oc1cccc(S(=O)(=O)NCC=O)c1 C10H11NO5S
H -0.8402 -0.6447 -4.5084
C -0.9524 -1.5116 -3.8601
O -0.6381 -1.2682 2.3405
O -1.3949 -1.1280 -1.5243
H 2.4402 0.8137 2.3287
O -0.6427 3.1184 0.7631
C 2.0869 0.4930 1.3599
N -1.0334 1.4425 2.5244
H -2.0652 1.0359 0.7469
O 0.6701 -0.7318 -2.3573
C 1.1174 -0.3110 -1.1099
S 0.0794 2.3230 1.7005
C 2.6966 -0.5498 0.6764
H 2.6482 -1.7959 -1.0883
H -1.9688 -1.8838 -3.9085
C 0.5157 0.7606 -0.4711
H 3.5484 -1.0531 1.1094
H -0.2514 -2.2704 -4.1994
H -2.9553 0.6743 2.2048
H -0.5790 0.9127 3.2605
O 0.9353 2.8886 2.6874
C -1.5516 -0.8217 1.6896
C 0.9970 1.1324 0.7773
C -0.6340 -1.1180 -2.4528
C 2.2021 -0.9688 -0.5557
C -1.9599 0.6327 1.7536
H -2.1605 -1.4607 1.0341
H -0.3100 1.2896 -0.9211

**CO[C@@]1(NC(=O)[C@@H]2C[C@H](SC)CCS2)CC[C@@H](S)C[C@@H](CN)C1, C16H30N2O2S3**

Rotational constants (GHz): 0.353, 0.092, 0.081

53
CO[C@@]1(NC(=O)[C@@H]2C[C@H](SC)CCS2)CC[C@@H](S)C[C@@H](CN)C1 C16H30N2O2S3
S -2.1090 1.4769 2.4117
H 2.4595 0.8996 0.8608
H 3.3474 1.1674 -2.0116
H 1.1232 0.6530 -3.2933
H -3.7736 0.8212 3.9973
H -6.3522 -3.3172 0.0072
C 2.7831 -0.6646 -2.9850
C -3.1674 -0.6661 0.9897
H -5.8029 0.9293 2.5712
N 4.8972 1.3061 0.3899
C 3.4160 -0.4385 -0.5239
C -1.9957 -0.2562 1.8876
H -4.6120 -3.0281 -0.1050
H 5.5117 -0.6855 -0.1152
H -4.5170 -1.1796 2.5818
H -4.8421 1.5274 1.2180
H -3.1763 -0.0439 0.0913
C 0.9268 0.3980 -0.5316
H 5.2496 1.6516 -0.4935
H 3.3628 -1.5289 -0.6113
H 4.6497 0.0044 -2.2125
H 1.8963 -0.7548 0.9460
H 5.6073 1.5078 1.0798
N -0.1964 0.4847 0.4222
H -5.3758 -3.2949 1.4829
H -0.7802 1.3013 0.3160
O -0.2010 -1.6575 1.1994
C 4.6625 -0.1372 0.3092
H -0.4970 -0.5031 -1.8269
H -2.9945 -1.6993 0.6828
H 4.5978 -0.6916 -4.5393
H -4.0119 2.4504 3.3709
H 0.8134 -1.0223 -3.7156
H 4.5111 -0.5066 1.3246
C -3.7845 1.4240 3.0873
H 2.9417 -1.7343 -2.8308
H 0.9459 2.7898 0.6083
C -0.6944 -0.5410 1.1464
C 0.5744 -0.5991 -1.6425
S -5.8824 -1.0974 0.6359
C 2.1835 0.0369 0.2563
C -5.5000 -2.8519 0.4964
H 1.2015 3.6482 -0.9231
C -4.5149 -0.5447 1.6892
H 0.7393 -1.6071 -1.2601
O 0.9845 1.6645 -1.1537
C 1.2865 -0.3765 -2.9734
H -1.9732 -0.8915 2.7739
S 3.3347 -0.2738 -4.6817
C 3.5927 0.1062 -1.9472
H 2.5239 2.7023 -0.2008
C 1.4465 2.7513 -0.3617
C -4.8160 0.8910 2.1055

**CO[C@@]1(NC(=O)[C@@H]2C[C@H](SC)CCS2)CC[C@@H](S)C[C@H](CN)C1, C16H30N2O2S3**

Rotational constants (GHz): 0.411, 0.083, 0.081

53
CO[C@@]1(NC(=O)[C@@H]2C[C@H](SC)CCS2)CC[C@@H](S)C[C@H](CN)C1 C16H30N2O2S3
H -1.8517 -2.7620 0.1799
H 2.0193 -4.6722 -0.9478
H 2.0275 -3.3316 0.1852
C -0.7174 2.9816 -1.7418
H -1.1433 -4.9906 1.2597
C 0.8457 1.5990 0.5403
H -2.7737 3.0076 -2.3955
C -0.6467 -1.0370 0.2498
H -1.6162 2.6844 -3.6689
S -0.0950 -5.2225 3.3781
C -0.7842 -2.5595 0.2720
O 1.6310 0.9774 -1.6901
C -1.7954 3.3005 -2.7858
H 1.6039 1.0048 1.0515
H -1.9804 -3.8408 4.0162
H 3.5568 0.5204 -2.0381
C -1.7611 -4.9054 3.9806
H -0.6251 0.9770 -2.5380
C 0.2251 4.0811 0.3883
S 0.0095 -3.4646 -1.0974
H -2.4958 -5.4169 3.3619
C -0.6507 1.4658 -1.5609
H -0.9669 5.0111 -3.5191
H -1.6147 4.5737 -0.5727
H 1.8903 3.1170 -0.5698
S 0.9845 5.6151 -0.2473
H 3.2967 1.3287 -0.4827
H 2.0475 3.2781 1.1646
C -0.3127 -3.0573 1.6474
C -1.0123 3.6775 -0.4116
C 2.8962 0.5907 -1.1792
H -0.0410 6.4297 0.0275
H -2.1603 5.2896 -2.4638
H 0.7505 -6.0787 0.4973
H 0.6649 -1.1549 -1.2643
C 1.3406 3.0358 0.3707
H -0.0672 4.2701 1.4211
H 0.2329 3.3470 -2.1440
C -0.2297 -4.5769 1.6935
O -1.3623 -0.3758 0.9895
H -1.6214 3.0078 0.2037
H -1.5563 1.1356 -1.0475
N -1.8796 4.6866 -3.2249
H 2.8518 -0.3791 -0.6801
N 0.3118 -0.5290 -0.5528
H -1.8096 -5.3054 4.9906
H 0.6634 -2.6317 1.8912
C 0.5413 0.9041 -0.7901
C 0.9867 -5.0999 0.9120
H 1.8301 -5.2322 1.5958
H -0.0452 1.5484 1.1631
C 1.4225 -4.1504 -0.2018
H -1.0150 -2.6718 2.3842

**CO[C@@]1(NC(=O)[C@H]2C[C@@H](SC)CCS2)CC[C@@H](S)C[C@@H](CN)C1, C16H30N2O2S3**

Rotational constants (GHz): 0.284, 0.108, 0.092

53
CO[C@@]1(NC(=O)[C@H]2C[C@@H](SC)CCS2)CC[C@@H](S)C[C@@H](CN)C1 C16H30N2O2S3
H -3.4445 2.2064 -0.6883
H 2.7798 -0.8504 3.5279
H 0.3937 -0.8438 1.6271
N -0.6483 -0.1911 4.1036
C 3.4766 1.0495 -1.8716
H 2.9358 -1.4690 -1.1772
H 2.6543 1.5644 -2.3711
C -0.8903 0.6350 -2.3142
H 1.5520 -1.8777 -0.2264
H -1.8673 0.2080 -0.4416
H 1.5732 1.6047 1.4042
S -0.8674 2.4424 -2.1402
H 2.9827 0.6903 1.8581
H -1.9455 -1.0963 -1.6313
H -0.2048 -0.8624 4.7140
C -2.5895 2.7577 -2.5870
C 0.3279 0.5042 3.2799
H 2.9414 -3.7715 4.0374
C -3.5746 1.9613 -1.7439
H 4.3881 1.6243 -2.0051
C 0.4501 0.0358 -1.8953
C -2.0137 -0.0137 -1.5023
C 1.9855 -1.3737 2.9870
H 1.3851 -1.8962 3.7359
H -4.5877 2.2520 -2.0284
S 3.7771 -3.4721 3.0364
H -2.7204 2.5389 -3.6483
H -6.8993 -0.7221 -1.4119
H 3.5985 0.0654 -2.3245
H -6.3976 0.9423 -1.7267
H 1.8328 -3.0862 1.7030
H -0.2020 1.2860 2.7312
H 1.0287 1.0156 3.9451
H 3.9530 -2.7262 0.4545
C 2.6165 -2.4299 2.0874
C -3.3999 0.4587 -1.9286
H 0.4756 1.3567 -0.3779
C 1.9909 0.5934 1.4172
O 0.9543 -0.8576 -2.5495
O 3.2644 0.9774 -0.4726
S -4.5998 -0.4983 -0.9637
N 0.9429 0.5338 -0.7298
C -6.1187 -0.1017 -1.8454
H -2.7314 3.8283 -2.4475
C 1.1234 -0.3351 2.2695
H -1.0041 0.3860 -3.3692
H -6.0218 -0.3460 -2.9016
H -3.5518 0.2001 -2.9819
H -1.3048 -0.7007 3.5265
C 3.3968 -1.8927 0.8868
C 2.1766 0.1735 -0.0385
C 2.4873 -1.3176 -0.2006
H 4.1403 -1.1603 1.2091